Geometry and vibrations of COC(=O)[C@@H]1COC(=O)[C@H]1c1ccc(N)cc1, C12H13NO4, calculated (isolated molecules, Å, at the energy minimum)

Vibrational wavenumbers, cm⁻¹: 14, 28, 43, 66, 103, 127, 152, 169, 181, 213, 245, 279, 283, 319, 350, 372, 391, 415, 468, 518, 557, 592, 631, 640, 652, 712, 737, 748, 774, 825, 829, 839, 870, 906, 936, 953, 971, 982, 1035, 1045, 1075, 1090, 1094, 1117, 1147, 1169, 1186, 1200, 1204, 1219, 1229, 1244, 1277, 1306, 1309, 1334, 1358, 1379, 1387, 1422, 1475, 1482, 1497, 1507, 1529, 1564, 1634, 1658, 1677, 1789, 1854, 3038, 3064, 3069, 3097, 3145, 3153, 3168, 3172, 3184, 3187, 3188, 3568, 3670
Zero-point energy: 6.515 eV
Entropy at 298.15 K (vibrations below 60 cm^-1 counted as 60): 527.0 J/(mol K)
Rotational constants (GHz): 0.603, 0.353, 0.249

30
COC(=O)[C@@H]1COC(=O)[C@H]1c1ccc(N)cc1
N 3.29 1.93 -2.71
H 1.87 0.03 1.18
C 0.60 -0.46 -1.91
H 1.34 0.44 -3.70
C -2.05 2.28 2.62
C -1.56 -0.75 0.60
H -1.93 -0.22 -0.27
C -0.66 -2.73 -0.36
H -3.48 -1.82 0.67
C -0.22 -1.42 0.28
H -2.31 -2.30 1.93
O -1.94 -3.00 0.02
C -1.47 0.19 1.77
H -0.16 -1.02 -2.43
H 4.19 2.11 -2.28
H -1.01 2.53 2.85
H 0.25 -1.70 1.23
C 2.47 1.07 -1.99
H 3.39 1.48 -0.10
O -0.90 -0.07 2.81
C -2.43 -1.97 0.90
H 3.40 1.69 -3.68
C 1.46 0.35 -2.63
C 2.61 0.94 -0.61
O -0.05 -3.45 -1.08
C 0.74 -0.59 -0.53
C 1.75 0.12 0.11
O -2.10 1.34 1.54
H -2.52 1.86 3.50
H -2.59 3.15 2.27